**Calculated conformers of O=CC/N=C\CS (isolated molecules, atoms numbered as in the SMILES, hydrogens last, ±0.4 kJ/mol)**

conformer: shape | ΔE (kJ/mol)
1: O1-C2-C3-N4 -17°; C2-C3-N4-C5 74°; N4-C5-C6-S7 -123°; C5-C6-S7-H14 62° | 0.0
2: O1-C2-C3-N4 20°; C2-C3-N4-C5 -71°; N4-C5-C6-S7 -126°; C5-C6-S7-H14 59° | 3.9
3: O1-C2-C3-N4 -117°; C2-C3-N4-C5 111°; N4-C5-C6-S7 -89°; C5-C6-S7-H14 64° | 5.3
4: O1-C2-C3-N4 -157°; C2-C3-N4-C5 161°; N4-C5-C6-S7 -110°; C5-C6-S7-H14 57° | 5.8
5: O1-C2-C3-N4 20°; C2-C3-N4-C5 -74°; N4-C5-C6-S7 -104°; C5-C6-S7-H14 -58° | 7.3